Electron affinities of radicals (calculated, isolated molecules, 298.15 K, ±1.8 kJ/mol)

| radical | anion | electron affinity (kJ/mol) |
| --- | --- | --- |
| CO[C]1CNC1=O | CO[C-]1CNC1=O | 123 |
| COC1C[N]C1=O | COC1C[N-]C1=O | 280 |